Tautomeric equilibria (calculated, gas phase, 298.15 K, ±1.5 to 3 kJ/mol)

tautomer A: tautomer B; ΔH (A to B) (kJ/mol); ΔG (A to B) (kJ/mol)
O=C(O)CCc1cccc(-c2ccco2)c1: OC(O)=CCc1cccc(-c2ccco2)c1; 105; 104
O=[N+]([O-])c1cc(O)nc(Cl)n1: O=c1cc([N+](=O)[O-])[nH]c(Cl)n1; 33; 32
O=[N+]([O-])c1cc(O)nc(Cl)n1: O=C1CC([N+](=O)[O-])=NC(Cl)=N1; 103; 100
O=[N+]([O-])c1cc(O)nc(Cl)n1: O=c1cc([N+](=O)[O-])nc(Cl)[nH]1; 2; 1
CC(C)(C)C1CCC(c2ccc(Cl)cc2)C1=O: CC(C)(C)C1CCC(c2ccc(Cl)cc2)=C1O; 28; 26
CC(C)(C)C1CCC(c2ccc(Cl)cc2)C1=O: CC(C)(C)C1=C(O)C(c2ccc(Cl)cc2)CC1; 42; 39
C=CCNC=COC(C)=O: C=CCNC=COC(=C)O; 108; 111
CC(=O)Nc1ncc(S(C)(=O)=O)cn1: CC(O)=Nc1ncc(S(C)(=O)=O)cn1; 35; 36
CC(=O)Nc1ncc(S(C)(=O)=O)cn1: C=C(O)Nc1ncc(S(C)(=O)=O)cn1; 71; 73
CC(=O)Nc1ncc(S(C)(=O)=O)cn1: C=C(O)N=c1ncc(S(C)(=O)=O)c[nH]1; 134; 136
CC(=O)Nc1ncc(S(C)(=O)=O)cn1: CC(=O)N=c1ncc(S(C)(=O)=O)c[nH]1; 47; 48
CSC(=O)Cc1ccc(C#N)cc1: CSC(O)=Cc1ccc(C#N)cc1; 71; 71
O=C(O)CC=NCO: O=C(O)C=CNCO; -17; -16
O=C(O)CC=NCO: OCN=CC=C(O)O; 31; 34
NNC1CCN1CCc1cnc2ccccc2n1: NNC1CCN1CC=C1C=Nc2ccccc2N1; 48; 45
CNC(=O)NCS(C)(=O)=O: CNC(O)=NCS(C)(=O)=O; 49; 52
CNC(=O)NCS(C)(=O)=O: CN=C(O)NCS(C)(=O)=O; 73; 76
CC(CCC(=O)O)C1CC1: CC(CC=C(O)O)C1CC1; 103; 104
COC(=O)c1ccc2cccc(C3CC3)c2c1: COC(=O)C1C=Cc2cccc(=C3CC3)c2=C1; 224; 220
COC(=O)c1ccc2cccc(C3CC3)c2c1: COC(O)=c1ccc2cccc(=C3CC3)c2c1; 271; 266
NC(CO)C(=O)OCc1ccccc1: NC(C=O)C(O)OCc1ccccc1; 58; 58
NC(CO)C(=O)OCc1ccccc1: NC(CO)=C(O)OCc1ccccc1; 89; 91
NC(CO)C(=O)OCc1ccccc1: NC(=CO)C(O)OCc1ccccc1; 97; 96
NC(CO)C(=O)OCc1ccccc1: N=C(CO)C(O)OCc1ccccc1; 83; 82